Conformers of CCO[C@@H]1C[C@@H]2[C@H](N1)[N@@]2[C@](C)(F)CS, calculated (gas phase, atoms numbered as in the SMILES, hydrogens last, from a machine-learned potential, ±0.1 kcal/mol)

conformer: shape | ΔE (kcal/mol)
- 1: C1-C2-O3-C4 -176°; C2-O3-C4-C5 -75°; C7-N9-C10-C11 147°; N9-C10-C13-S14 -64°; C10-C13-S14-H31 53° | 0.00
- 2: C1-C2-O3-C4 -71°; C2-O3-C4-C5 -149°; C7-N9-C10-C11 152°; N9-C10-C13-S14 -62°; C10-C13-S14-H31 59° | 1.01
- 3: C1-C2-O3-C4 -180°; C2-O3-C4-C5 -82°; C7-N9-C10-C11 142°; N9-C10-C13-S14 52°; C10-C13-S14-H31 -65° | 1.90
- 4: C1-C2-O3-C4 177°; C2-O3-C4-C5 57°; C7-N9-C10-C11 150°; N9-C10-C13-S14 -62°; C10-C13-S14-H31 55° | 2.15
- 5: C1-C2-O3-C4 -85°; C2-O3-C4-C5 -84°; C7-N9-C10-C11 150°; N9-C10-C13-S14 -61°; C10-C13-S14-H31 55° | 2.64